**Proton affinities, calculated (isolated molecules, 298.15 K, machine-learned potential, ±0.6 kcal/mol)**

**N#Cc1c[nH]c2cc(-c3ccccc3)ccc12**

ion formed                          atom  proton affinity (kcal/mol)
[NH+]#Cc1c[nH]c2cc(-c3ccccc3)ccc12  N     204.2

**N#Cc1c[nH]c2cc(Br)ccc12**

ion formed                   atom  proton affinity (kcal/mol)
[NH+]#Cc1c[nH]c2cc(Br)ccc12  N     200.1

**N#Cc1c[nH]c2cc(C(F)(F)F)ccc12**

ion formed                         atom  proton affinity (kcal/mol)
[NH+]#Cc1c[nH]c2cc(C(F)(F)F)ccc12  N     197.7

**N#Cc1c[nH]c2cc(C(N)=O)ccc12**

ion formed                       atom  proton affinity (kcal/mol)
N#Cc1c[nH]c2cc(C(N)=[OH+])ccc12  O     211.8
[NH+]#Cc1c[nH]c2cc(C(N)=O)ccc12  N     200.5

**N#Cc1c[nH]c2cc(C3CC3)ccc12**

ion formed                      atom  proton affinity (kcal/mol)
[NH+]#Cc1c[nH]c2cc(C3CC3)ccc12  N     205.1

**N#Cc1c[nH]c2cc(CO)ccc12**

ion formed                    atom  proton affinity (kcal/mol)
[NH+]#Cc1c[nH]c2cc(CO)ccc12   N     204.9
N#Cc1c[nH]c2cc(C[OH2+])ccc12  O     190.6